Calculated tautomers (gas phase, 298.15 K, ±2 kJ/mol)

tautomer A: tautomer B | ΔH (A to B) (kJ/mol) | ΔG (A to B) (kJ/mol)
Fc1ccc2nc(Cc3ccccc3)[nH]c2c1: Fc1ccc2c(c1)NC(=Cc1ccccc1)N2 | 70.0 | 68.9
Fc1ccc2nc(Cc3ccccc3)[nH]c2c1: Fc1ccc2[nH]c(Cc3ccccc3)nc2c1 | 0.3 | 0.3
C=CC=CC(C=O)C(C)(C)C: CC=CC=C(C=O)C(C)(C)C | -18.7 | -17.0
C=CC=CC(C=O)C(C)(C)C: C=CC=CC(=CO)C(C)(C)C | 17.9 | 22.4
COC(=O)c1cnc[nH]1: COC(=O)C1C=NC=N1 | 102.8 | 101.4
COC(=O)c1cnc[nH]1: COC(=O)c1c[nH]cn1 | 11.4 | 11.2
COC(=O)c1cnc[nH]1: COC(O)=C1C=NC=N1 | 109.1 | 110.0
CCc1cccc(C(=O)OCC(=O)O)c1: CCc1cccc(C(=O)OC=C(O)O)c1 | 101.7 | 102.7
CN(C)c1cc(S)cc(-c2ccccc2)c1: CN(C)C1=CC(=S)CC(c2ccccc2)=C1 | 76.0 | 75.4
C=CC(O)C(=O)OCS(C)(=O)=O: C=CC(O)=C(O)OCS(C)(=O)=O | 85.6 | 86.0
C=CC(O)C(=O)OCS(C)(=O)=O: C=CC(=O)C(O)OCS(C)(=O)=O | 36.5 | 36.1
CC(=O)CCCCBr: CC(O)=CCCCBr | 35.7 | 40.2
CC(=O)CCCCBr: C=C(O)CCCCBr | 50.0 | 52.8
CC(=O)C1COC(c2ccccc2)C1: C=C(O)C1COC(c2ccccc2)C1 | 44.0 | 49.8
CC(=O)C1COC(c2ccccc2)C1: CC(O)=C1COC(c2ccccc2)C1 | 38.8 | 39.5